## Conformers, calculated (isolated molecules, atoms numbered as in the SMILES, hydrogens last, ±0.004 eV)

### CO/C(C)=N/C[Si](C)(C)C

conformer,shape,energy above the lowest (eV)
1,C1-O2-C3-C4 -180°; C3-N5-C6-Si7 105°; N5-C6-Si7-C8 178°,0.000
2,C1-O2-C3-C4 -179°; C3-N5-C6-Si7 100°; N5-C6-Si7-C8 179°,0.008
3,C1-O2-C3-C4 180°; C3-N5-C6-Si7 -179°; N5-C6-Si7-C8 60°,0.068

### CO/C(C)=N\C[Si](C)(C)C

conformer,shape,energy above the lowest (eV)
1,C1-O2-C3-C4 3°; C3-N5-C6-Si7 -96°; N5-C6-Si7-C8 59°,0.000
2,C1-O2-C3-C4 0°; C3-N5-C6-Si7 180°; N5-C6-Si7-C8 -60°,0.095

### CO/C(C)=N/Cc1ccc(C(F)(F)F)cc1

conformer,shape,energy above the lowest (eV)
1,C1-O2-C3-C4 180°; C3-N5-C6-C7 -176°; N5-C6-C7-C8 178°; C9-C10-C11-F12 -69°,0.000
2,C1-O2-C3-C4 180°; C3-N5-C6-C7 -86°; N5-C6-C7-C8 -39°; C9-C10-C11-F12 -90°,0.011
3,C1-O2-C3-C4 -179°; C3-N5-C6-C7 -99°; N5-C6-C7-C8 -171°; C9-C10-C11-F12 -138°,0.012

### CO/C(C)=N/Cc1ccccc1

conformer,shape,energy above the lowest (eV)
1,C1-O2-C3-C4 -180°; C3-N5-C6-C7 -87°; N5-C6-C7-C8 149°,0.000
2,C1-O2-C3-C4 180°; C3-N5-C6-C7 -83°; N5-C6-C7-C8 -40°,0.001
3,C1-O2-C3-C4 179°; C3-N5-C6-C7 -78°; N5-C6-C7-C8 -41°,0.002
4,C1-O2-C3-C4 180°; C3-N5-C6-C7 -178°; N5-C6-C7-C8 -177°,0.007
5,C1-O2-C3-C4 -180°; C3-N5-C6-C7 179°; N5-C6-C7-C8 89°,0.047

### CO/C(C)=N\Cc1ccco1

conformer,shape,energy above the lowest (eV)
1,C1-O2-C3-C4 1°; C3-N5-C6-C7 180°; N5-C6-C7-C8 0°,0.000
2,C1-O2-C3-C4 4°; C3-N5-C6-C7 -89°; N5-C6-C7-C8 -5°,0.038
3,C1-O2-C3-C4 -3°; C3-N5-C6-C7 -83°; N5-C6-C7-C8 100°,0.040
4,C1-O2-C3-C4 6°; C3-N5-C6-C7 -85°; N5-C6-C7-C8 98°,0.040

### CO/C(C)=N/Cc1ccncc1

conformer,shape,energy above the lowest (eV)
1,C1-O2-C3-C4 180°; C3-N5-C6-C7 -174°; N5-C6-C7-C8 178°,0.000
2,C1-O2-C3-C4 -179°; C3-N5-C6-C7 -91°; N5-C6-C7-C8 -177°,0.006
3,C1-O2-C3-C4 -180°; C3-N5-C6-C7 -86°; N5-C6-C7-C8 -38°,0.013